Conformers, calculated (gas phase, atoms numbered as in the SMILES, hydrogens last, ±0.1 kcal/mol)

ClC/C=C\OCCl

| conformer | shape | relative energy (kcal/mol) |
| --- | --- | --- |
| 1 | Cl1-C2-C3-C4 112°; C3-C4-O5-C6 173°; C4-O5-C6-Cl7 -73° | 0.00 |
| 2 | Cl1-C2-C3-C4 -114°; C3-C4-O5-C6 180°; C4-O5-C6-Cl7 -71° | 0.30 |
| 3 | Cl1-C2-C3-C4 88°; C3-C4-O5-C6 -2°; C4-O5-C6-Cl7 84° | 2.87 |
| 4 | Cl1-C2-C3-C4 129°; C3-C4-O5-C6 1°; C4-O5-C6-Cl7 -78° | 4.68 |

ClCCO/C=C/Oc1ccccc1

| conformer | shape | relative energy (kcal/mol) |
| --- | --- | --- |
| 1 | Cl1-C2-C3-O4 179°; C2-C3-O4-C5 179°; C3-O4-C5-C6 -1°; C5-C6-O7-C8 -133°; C6-O7-C8-C9 -164° | 0.00 |
| 2 | Cl1-C2-C3-O4 -180°; C2-C3-O4-C5 -75°; C3-O4-C5-C6 153°; C5-C6-O7-C8 137°; C6-O7-C8-C9 164° | 1.23 |
| 3 | Cl1-C2-C3-O4 180°; C2-C3-O4-C5 179°; C3-O4-C5-C6 1°; C5-C6-O7-C8 -1°; C6-O7-C8-C9 -88° | 2.17 |
| 4 | Cl1-C2-C3-O4 179°; C2-C3-O4-C5 75°; C3-O4-C5-C6 -139°; C5-C6-O7-C8 -3°; C6-O7-C8-C9 92° | 2.72 |
| 5 | Cl1-C2-C3-O4 -70°; C2-C3-O4-C5 179°; C3-O4-C5-C6 1°; C5-C6-O7-C8 -7°; C6-O7-C8-C9 -81° | 2.82 |

ClCCO/C=C/c1cccs1

| conformer | shape | relative energy (kcal/mol) |
| --- | --- | --- |
| 1 | Cl1-C2-C3-O4 -180°; C2-C3-O4-C5 180°; C3-O4-C5-C6 0°; C5-C6-C7-C8 -179° | 0.00 |
| 2 | Cl1-C2-C3-O4 -70°; C2-C3-O4-C5 179°; C3-O4-C5-C6 0°; C5-C6-C7-C8 176° | 0.59 |
| 3 | Cl1-C2-C3-O4 -179°; C2-C3-O4-C5 81°; C3-O4-C5-C6 0°; C5-C6-C7-C8 -178° | 0.89 |
| 4 | Cl1-C2-C3-O4 179°; C2-C3-O4-C5 78°; C3-O4-C5-C6 -162°; C5-C6-C7-C8 -178° | 1.40 |
| 5 | Cl1-C2-C3-O4 69°; C2-C3-O4-C5 -179°; C3-O4-C5-C6 0°; C5-C6-C7-C8 -1° | 1.57 |

ClCO/C=C/C1CC1

| conformer | shape | relative energy (kcal/mol) |
| --- | --- | --- |
| 1 | Cl1-C2-O3-C4 77°; C2-O3-C4-C5 -6°; C4-C5-C6-C7 -99° | 0.00 |
| 2 | Cl1-C2-O3-C4 77°; C2-O3-C4-C5 -6°; C4-C5-C6-C7 101° | 0.02 |
| 3 | Cl1-C2-O3-C4 72°; C2-O3-C4-C5 -163°; C4-C5-C6-C7 -98° | 0.51 |
| 4 | Cl1-C2-O3-C4 -73°; C2-O3-C4-C5 166°; C4-C5-C6-C7 -26° | 0.71 |
| 5 | Cl1-C2-O3-C4 -179°; C2-O3-C4-C5 -2°; C4-C5-C6-C7 30° | 2.52 |

ClCO/C=C\C1CC1

| conformer | shape | relative energy (kcal/mol) |
| --- | --- | --- |
| 1 | Cl1-C2-O3-C4 -73°; C2-O3-C4-C5 170°; C4-C5-C6-C7 -147° | 0.00 |
| 2 | Cl1-C2-O3-C4 74°; C2-O3-C4-C5 -161°; C4-C5-C6-C7 -145° | 0.01 |
| 3 | Cl1-C2-O3-C4 -75°; C2-O3-C4-C5 161°; C4-C5-C6-C7 33° | 1.54 |
| 4 | Cl1-C2-O3-C4 88°; C2-O3-C4-C5 -5°; C4-C5-C6-C7 114° | 3.60 |

Clc1ccc(/C=C/OC[C@@H]2CO2)cc1

| conformer | shape | relative energy (kcal/mol) |
| --- | --- | --- |
| 1 | C4-C5-C6-C7 25°; C6-C7-O8-C9 5°; C7-O8-C9-C10 -78°; O8-C9-C10-C11 171° | 0.00 |
| 2 | C4-C5-C6-C7 23°; C6-C7-O8-C9 0°; C7-O8-C9-C10 179°; O8-C9-C10-C11 -97° | 0.05 |
| 3 | C4-C5-C6-C7 -156°; C6-C7-O8-C9 -1°; C7-O8-C9-C10 -177°; O8-C9-C10-C11 -95° | 0.09 |
| 4 | C4-C5-C6-C7 23°; C6-C7-O8-C9 1°; C7-O8-C9-C10 178°; O8-C9-C10-C11 153° | 0.09 |